Isomers (computed, isolated molecules, 298.15 K, from a machine-learned potential, ±1.2 kJ/mol)

**C16H22FNO2**

isomer,enthalpy above the lowest of these (kJ/mol)
O[C@@H](ONc1ccccc1F)[C@@H]1CC[C@H]2CCC[C@H]2C1,3
O[C@@H](ONc1ccccc1F)[C@@H]1CC[C@@H]2CCC[C@@H]2C1,2
O[C@@H](ONc1ccccc1F)[C@@H]1CC[C@H]2CCC[C@@H]2C1,0
O[C@@H](ONc1ccccc1F)[C@@H]1CC[C@@H]2CCC[C@H]2C1,18

**C10H16ClNO3S**

isomer,enthalpy above the lowest of these (kJ/mol)
O=C(CCO)N[C@@H]1C[C@@H]2CO[C@@H](Cl)S[C@H]2C1,25
O=C(CCO)N[C@@H]1C[C@@H]2CO[C@@H](Cl)S[C@@H]2C1,0
O=C(CCO)N[C@@H]1C[C@@H]2CO[C@H](Cl)S[C@H]2C1,10
O=C(CCO)N[C@@H]1C[C@@H]2CO[C@H](Cl)S[C@@H]2C1,10